**Heats of reaction (computed, isolated molecules, 298.15 K, from a machine-learned potential, ±0.7 kcal/mol)**

reaction	heat of reaction (kcal/mol)	Gibbs energy of reaction (kcal/mol)
FCNc1ncn[nH]1 + O[N+](=O)[O-] → O=[N+]([O-])c1n[nH]c(NCF)n1 + O	-22.3	-21.0
FCOc1cccnn1 + O[N+](=O)[O-] → O=[N+]([O-])c1ccc(OCF)nn1 + O	-25.3	-23.9
FCOc1ccnnn1 + O[N+](=O)[O-] → O=[N+]([O-])c1cc(OCF)nnn1 + O	-22.7	-21.2
FCc1cnncn1 + O[N+](=O)[O-] → O=[N+]([O-])c1nncc(CF)n1 + O	-21.6	-20.5
FCc1nc(F)ns1 + ClCl → Fc1nsc(C(F)Cl)n1 + Cl	-26.8	-26.1
Fc1ccccc1CS + C → CS + Cc1ccccc1F	2.5	0.2
Fc1ccnn1C(F)F + ClCl → Fc1c(Cl)cnn1C(F)F + Cl	-23.5	-23.1